Reaction thermochemistry (computed, gas phase, 298.15 K, ±3 kJ/mol)

reaction	reaction enthalpy (kJ/mol)
N#CCOC(=O)c1cccc(Br)c1 + C (methane) -> CC#N (acetonitrile) + COC(=O)c1cccc(Br)c1	-13.1
N#CCOC(=O)c1cccc(Br)c1 + O (water) -> NC(=O)COC(=O)c1cccc(Br)c1	-91.4
N#CCOC(=O)c1cccc(Br)c1 + O (water) -> N#CCO + O=C(O)c1cccc(Br)c1	9.3
N#CCOC(=O)c1cccc(Br)c1 + C (methane) -> C#N (hydrogen cyanide) + CCOC(=O)c1cccc(Br)c1	7.9
N#CCOC(=O)c1cccc(C(=O)O)c1 + O[N+](=O)[O-] (nitric acid) -> N#CCOC(=O)c1cc(C(=O)O)cc([N+](=O)[O-])c1 + O (water)	-112.9
N#CCOC(=O)c1cccc(C(=O)O)c1 + C (methane) -> Cc1cccc(C(=O)O)c1 + N#CCOC=O	41.3
N#CCOC(=O)c1cccc(C(=O)O)c1 + ClCl (chlorine) -> N#CCOC(=O)c1cc(C(=O)O)ccc1Cl + Cl (hydrogen chloride)	-98.1
N#CCOC(=O)c1cccc(C(=O)O)c1 -> N#CCOC(=O)c1ccccc1 + O=C=O (carbon dioxide)	-20.4
N#CCOC(=O)c1cccc(C=O)c1 + C (methane) -> CC#N (acetonitrile) + COC(=O)c1cccc(C=O)c1	-13.4
N#CCOC(=O)c1cccc(C=O)c1 + ClCl (chlorine) -> N#CC(Cl)OC(=O)c1cccc(C=O)c1 + Cl (hydrogen chloride)	-98.8
N#CCOC(=O)c1cccc(C=O)c1 + O[N+](=O)[O-] (nitric acid) -> N#CCOC(=O)c1cc(C=O)ccc1[N+](=O)[O-] + O (water)	-90.4
N#CCOC(=O)c1cccc(C=O)c1 + ClCl (chlorine) -> N#CCOC(=O)c1cc(C=O)ccc1Cl + Cl (hydrogen chloride)	-98.9
N#CCOC(=O)c1cccc(CN)c1 + O (water) -> N#CCO + NCc1cccc(C(=O)O)c1	10.9
N#CCOC(=O)c1cccc(CN)c1 + O (water) -> NCc1cccc(C(=O)OCC(N)=O)c1	-92.6
N#CCOC(=O)c1cccc(CN)c1 + ClCl (chlorine) -> N#CCOC(=O)c1ccc(Cl)c(CN)c1 + Cl (hydrogen chloride)	-123.3
N#CCOC(=O)c1cccc(CN)c1 + C (methane) -> CC#N (acetonitrile) + COC(=O)c1cccc(CN)c1	-10.3
N#CCOC(=O)c1cccc(Cl)c1 + ClCl (chlorine) -> N#CCOC(=O)c1ccc(Cl)c(Cl)c1 + Cl (hydrogen chloride)	-112.7
N#CCOC(=O)c1cccc(Cl)c1 + O[N+](=O)[O-] (nitric acid) -> N#CCOC(=O)c1ccc([N+](=O)[O-])c(Cl)c1 + O (water)	-90.1
N#CCOC(=O)c1cccc(Cl)c1 + C (methane) -> C#N (hydrogen cyanide) + CCOC(=O)c1cccc(Cl)c1	8.0
N#CCOC(=O)c1cccc(Cl)c1 + ClCl (chlorine) -> N#CCOC(=O)c1cccc(Cl)c1Cl + Cl (hydrogen chloride)	-90.2
N#CCOC(=O)c1cccc(F)c1 + O[N+](=O)[O-] (nitric acid) -> N#CCOC(=O)c1cc(F)cc([N+](=O)[O-])c1 + O (water)	-113.5
N#CCOC(=O)c1cccc(F)c1 + ClCl (chlorine) -> N#CCOC(=O)c1cccc(F)c1Cl + Cl (hydrogen chloride)	-88.6
N#CCOC(=O)c1cccc(F)c1 + C (methane) -> C#N (hydrogen cyanide) + CCOC(=O)c1cccc(F)c1	8.3
N#CCOC(=O)c1cccc(F)c1 + O (water) -> NC(=O)COC(=O)c1cccc(F)c1	-91.5